Proton affinities of CNc1ccnnn1 (computed, isolated molecules, 298.15 K, from a machine-learned potential, ±1.9 kJ/mol)

ion formed	atom	proton affinity (kJ/mol)
CNc1cc[nH+]nn1	N	943
CNc1ccn[nH+]n1	N	932
CNc1ccnn[nH+]1	N	918
C[NH2+]c1ccnnn1	N	824